## Calculated deprotonation enthalpies (gas phase, 298.15 K, from a machine-learned potential, ±0.02 eV)

### COC(=O)C(N)C(=O)NCOC(C)=O

| ion formed | atom | deprotonation enthalpy (eV) |
| --- | --- | --- |
| COC(=O)[C-](N)C(=O)NCOC(C)=O | C | 14.815 |
| COC(=O)C(N)C(=O)[N-]COC(C)=O | N | 15.096 |
| [CH2-]C(=O)OCNC(=O)C(N)C(=O)OC | C | 15.610 |
| COC(=O)C([NH-])C(=O)NCOC(C)=O | N | 16.024 |

### O=C(CO)OCC1CCC1

| ion formed | atom | deprotonation enthalpy (eV) |
| --- | --- | --- |
| O=C(C[O-])OCC1CCC1 | O | 15.972 |
| O=C([CH-]O)OCC1CCC1 | C | 16.029 |

### CSN1CCC(OC(C)=O)CC1=O

| ion formed | atom | deprotonation enthalpy (eV) |
| --- | --- | --- |
| CSN1CCC(OC(C)=O)[CH-]C1=O | C | 15.580 |
| [CH2-]C(=O)OC1CCN(SC)C(=O)C1 | C | 15.672 |

### FC(F)(F)c1ccc2nc(Br)[nH]c2c1

| ion formed | atom | deprotonation enthalpy (eV) |
| --- | --- | --- |
| FC(F)(F)c1ccc2nc(Br)[n-]c2c1 | N | 13.991 |

### CC(=O)c1ccc2ccc(N(C)C)cc2n1

| ion formed | atom | deprotonation enthalpy (eV) |
| --- | --- | --- |
| [CH2-]C(=O)c1ccc2ccc(N(C)C)cc2n1 | C | 15.712 |

### NNc1ccnnc1

| ion formed | atom | deprotonation enthalpy (eV) |
| --- | --- | --- |
| N[N-]c1ccnnc1 | N | 14.958 |
| [NH-]Nc1ccnnc1 | N | 15.796 |

### CCN1CCC(O)C1

| ion formed | atom | deprotonation enthalpy (eV) |
| --- | --- | --- |
| CCN1CCC([O-])C1 | O | 16.244 |

### CC(=O)COc1ccccc1

| ion formed | atom | deprotonation enthalpy (eV) |
| --- | --- | --- |
| CC(=O)[CH-]Oc1ccccc1 | C | 15.540 |
| [CH2-]C(=O)COc1ccccc1 | C | 15.597 |